Calculated positions (Å) and forces (kJ/mol/Å, ±0.9), one bond to hydrogen stretched or pressed. Atoms in the order of the SMILES, hydrogens last

molecule                      bond    relaxed length (Å)  length (Å)  force on H, away from its neighbour (kJ/mol/Å)  energy above the relaxed shape (kJ/mol)
O=C(O)[C@H]1C=C[C@H](Cl)C=C1  C4–H12  1.097               1.208       -239.8                                          14.7

O=C(O)[C@H]1C=C[C@H](Cl)C=C1

{"atoms": ["O", "C", "O", "C", "C", "C", "C", "Cl", "C", "C", "H", "H", "H", "H", "H", "H", "H"],
 "positions": [[-0.88, 1.302, -2.344], [-1.268, 1.186, -1.214], [-2.109, 2.067, -0.635], [-0.916, 0.057, -0.264], [-0.056, -0.959, -0.944], [1.093, -1.4, -0.438], [1.656, -0.907, 0.847], [1.806, -2.309, 2.0], [0.842, 0.156, 1.497], [-0.314, 0.594, 1.002], [-2.286, 2.749, -1.296], [-1.977, -0.446, 0.02], [-0.406, -1.333, -1.897], [1.67, -2.149, -0.965], [2.687, -0.584, 0.719], [1.227, 0.563, 2.422], [-0.868, 1.367, 1.517]],
 "forces": [[3.2, -2.0, -1.9], [-14.2, -5.5, 7.4], [-0.4, 4.6, -2.5], [-181.3, -90.6, 51.1], [-13.1, -0.3, -0.6], [3.8, -2.5, -0.5], [-1.2, 0.3, 2.9], [0.0, 0.0, 0.0], [1.9, -2.5, -2.1], [-10.3, -3.0, -0.9], [1.3, -2.6, 3.1], [209.7, 100.9, -58.1], [1.2, 0.8, 2.1], [-1.0, 1.8, 0.8], [-0.4, 0.4, -0.3], [0.3, 1.1, 0.4], [0.6, -0.9, -0.8]]}